**Isomers, computed (isolated molecules, 298.15 K)**

C10H16N2O4S2 (±0.8 kcal/mol)

isomer: enthalpy above the lowest of these (kcal/mol)
CCn1c(S)c(C(N)=O)c([C@H](O)OC)c1SCO: 0.0
C[C@H](CN)c1cc(S(C)(=O)=O)cc(S(N)(=O)=O)c1: 12.5
CC(=O)[C@H]1CS[C@H]2CCN[C@]21S(=O)(=O)N[C@H]1CO1: 36.4
CC(C)(CS(C)(=O)=O)c1ccc(S(C)(=O)=O)nn1: 39.3
C[C@H]1[C@H](NO)CC[C@@H]1S(=O)(=O)c1cscc1NO: 81.7

C9H11N3O3S (±0.3 kcal/mol)

C#Cc1nc([C@H](C)S(C)(=O)=O)cn1/C=N/O: 0.0
C#Cc1nc([C@H](C)S(C)(=O)=O)cn1/C=N\O: 0.5

C6H12ClNS (±0.19 kcal/mol)

CS/C=C/N(C)CCCl: 0.0
CS/C=C\N(C)CCCl: 2.3

C8H16S (±0.19 kcal/mol)

CC(C)(C)[C@@H]1C[C@H](S)C1: 0.0
CC(C)(C)[C@@H]1C[C@@H](S)C1: 1.0

C9H18O (±0.2 kcal/mol)

CC(C)[C@H]1CCCC[C@@H]1O: 0.0
CC(C)[C@H]1CCCC[C@H]1O: 0.4

C12H14N4O2 (±0.8 kcal/mol)

CCOc1ccccc1NC(=O)Nc1ccn[nH]1: 0.0
CN(C)CC(=O)c1ccc2c(C(N)=O)n[nH]c2c1: 0.7
O=C(O[C@]12C[C@@H]3CC[C@@]31NCN2)c1ccnnc1: 58.1
C(#C[C@H]1CCN[C@H]2COCO[C@H]12)c1ccnnn1: 97.9
C#C[C@H](Cc1cnon1)Cc1noc(C(C)C)n1: 105.0

C9H9Cl (±0.5 kcal/mol)

ClC/C=C/c1ccccc1: 0.0
C=C[C@H](Cl)c1ccccc1: 3.4
Clc1ccc(C2CC2)cc1: 7.9
C#C/C=C/C=C/C=C/CCl: 59.6

C6H8F3NO (±0.5 kcal/mol)

NC(=O)C/C=C/CC(F)(F)F: 0.0
CC(=O)C/C=N/CC(F)(F)F: 17.6
CC(=O)C/N=C/CC(F)(F)F: 17.7